# Bonds broken and formed, computed (gas phase, 298.15 K, bond dissociation enthalpies in kcal/mol, ±0.5 kcal/mol)

Nc1ccc(C=O)o1 + ClCl → Nc1oc(C=O)cc1Cl + Cl: ΔH -26.3 kcal/mol
  broken: C-H in Nc1ccc(C=O)o1 120.9, Cl-Cl in ClCl 57.8
  formed: C-Cl in Nc1oc(C=O)cc1Cl 102.0, H-Cl in Cl 103.0